**Calculated conformers (isolated molecules, atoms numbered as in the SMILES, hydrogens last, ±0.4 kJ/mol)**

C[C@H]1NCC[C@@H]1/C=N/O

| conformer | shape | relative energy (kJ/mol) |
| --- | --- | --- |
| 1 | C5-C6-C7-N8 128°; C7-N8-O9-H21 180° | 0.0 |
| 2 | C5-C6-C7-N8 128°; C7-N8-O9-H21 179° | 0.0 |
| 3 | C5-C6-C7-N8 -2°; C7-N8-O9-H21 180° | 3.9 |
| 4 | C5-C6-C7-N8 -120°; C7-N8-O9-H21 -180° | 5.3 |

COc1ccc(C[P@H]CC(C)=O)cc1

| conformer | shape | relative energy (kJ/mol) |
| --- | --- | --- |
| 1 | C1-O2-C3-C4 -179°; C5-C6-C7-P8 -74°; C6-C7-P8-C9 -73°; C7-P8-C9-C10 -61°; P8-C9-C10-C11 -92° | 0.0 |
| 2 | C1-O2-C3-C4 0°; C5-C6-C7-P8 -77°; C6-C7-P8-C9 -74°; C7-P8-C9-C10 -60°; P8-C9-C10-C11 -92° | 0.6 |
| 3 | C1-O2-C3-C4 180°; C5-C6-C7-P8 80°; C6-C7-P8-C9 54°; C7-P8-C9-C10 79°; P8-C9-C10-C11 88° | 2.1 |
| 4 | C1-O2-C3-C4 1°; C5-C6-C7-P8 -100°; C6-C7-P8-C9 38°; C7-P8-C9-C10 75°; P8-C9-C10-C11 163° | 4.6 |
| 5 | C1-O2-C3-C4 -180°; C5-C6-C7-P8 -93°; C6-C7-P8-C9 160°; C7-P8-C9-C10 -59°; P8-C9-C10-C11 -91° | 6.1 |

O=C(/C=C/C[N+](=O)[O-])CO

| conformer | shape | relative energy (kJ/mol) |
| --- | --- | --- |
| 1 | O1-C2-C3-C4 1°; C3-C4-C5-N6 0°; C4-C5-N6-O7 -87°; O1-C2-C9-O10 0°; C2-C9-O10-H17 0°; hydrogen bond O10-H···O1 2.04 Å | 0.0 |
| 2 | O1-C2-C3-C4 3°; C3-C4-C5-N6 -123°; C4-C5-N6-O7 -60°; O1-C2-C9-O10 0°; C2-C9-O10-H17 0°; hydrogen bond O10-H···O1 2.04 Å | 1.4 |
| 3 | O1-C2-C3-C4 180°; C3-C4-C5-N6 1°; C4-C5-N6-O7 89°; O1-C2-C9-O10 0°; C2-C9-O10-H17 0°; hydrogen bond O10-H···O1 2.00 Å | 5.4 |
| 4 | O1-C2-C3-C4 4°; C3-C4-C5-N6 -124°; C4-C5-N6-O7 120°; O1-C2-C9-O10 174°; C2-C9-O10-H17 179° | 15.5 |
| 5 | O1-C2-C3-C4 -8°; C3-C4-C5-N6 118°; C4-C5-N6-O7 -105°; O1-C2-C9-O10 159°; C2-C9-O10-H17 -78° | 15.9 |

17
O=C(/C=C/C[N+](=O)[O-])CO conformer 1, 0.0 kJ/mol
O 0.554 1.528 1.760
C -0.316 0.923 1.165
C -0.039 0.024 0.020
C 1.214 -0.166 -0.392
C 1.644 -1.041 -1.522
N 0.468 -1.701 -2.157
O 0.099 -2.762 -1.678
O -0.068 -1.114 -3.083
C -1.757 1.066 1.584
O -1.892 1.930 2.671
H -0.883 -0.464 -0.453
H 2.011 0.352 0.128
H 2.135 -0.462 -2.299
H 2.297 -1.837 -1.171
H -2.140 0.068 1.826
H -2.328 1.427 0.721
H -0.998 2.230 2.880

17
O=C(/C=C/C[N+](=O)[O-])CO conformer 2, 1.4 kJ/mol
O -0.232 -2.037 0.993
C -0.774 -0.950 0.974
C -0.182 0.237 0.312
C 0.969 0.146 -0.356
C 1.613 1.318 -1.012
N 1.820 1.036 -2.474
O 2.519 0.076 -2.751
O 1.278 1.782 -3.271
C -2.113 -0.763 1.643
O -2.566 -1.945 2.225
H -0.717 1.176 0.387
H 1.473 -0.810 -0.427
H 2.612 1.489 -0.614
H 1.014 2.219 -0.954
H -2.821 -0.399 0.889
H -2.010 0.030 2.392
H -1.884 -2.605 2.044

17
O=C(/C=C/C[N+](=O)[O-])CO conformer 3, 5.4 kJ/mol
O 1.005 -2.185 -1.231
C 0.473 -1.098 -1.111
C 0.260 -0.509 0.225
C -0.315 0.680 0.413
C -0.556 1.331 1.737
N -0.055 0.478 2.850
O 1.109 0.628 3.184
O -0.833 -0.335 3.321
C 0.031 -0.354 -2.356
O 0.328 -1.089 -3.505
H 0.610 -1.117 1.051
H -0.654 1.266 -0.432
H -1.619 1.478 1.911
H -0.026 2.278 1.807
H 0.536 0.617 -2.382
H -1.045 -0.166 -2.290
H 0.751 -1.901 -3.193

17
O=C(/C=C/C[N+](=O)[O-])CO conformer 4, 15.5 kJ/mol
O -0.168 1.252 2.076
C -0.689 1.128 0.987
C -0.083 0.319 -0.103
C 1.041 -0.364 0.125
C 1.708 -1.178 -0.930
N 1.868 -2.595 -0.459
O 1.328 -3.471 -1.113
O 2.532 -2.765 0.551
C -2.021 1.805 0.733
O -2.394 1.670 -0.625
H -0.582 0.300 -1.061
H 1.505 -0.331 1.103
H 2.722 -0.828 -1.114
H 1.140 -1.222 -1.851
H -1.912 2.851 1.027
H -2.747 1.337 1.403
H -3.246 2.090 -0.750